Calculated geometry (gas phase, Å, at the energy minimum)

45
C15H25NO2S2
C -2.552 -1.808 1.808
C 1.427 2.611 -3.502
H -0.220 -5.013 3.377
C -0.350 0.988 -1.310
H -3.192 -1.786 2.692
H 2.423 1.923 0.470
H -0.443 -2.479 0.164
H 1.196 0.105 -0.125
C -0.568 -2.904 3.022
H -1.810 2.213 -2.255
C -0.081 2.339 -3.500
H 0.978 2.821 0.073
H 3.069 3.787 -0.826
N 1.836 3.554 -2.462
H -1.520 -3.855 -0.090
C 1.752 2.178 -0.352
H -1.054 -2.871 4.000
C -0.870 -3.362 0.630
C -1.167 0.963 -0.041
H 0.816 -1.660 1.913
H -0.571 3.171 -4.009
C -1.623 -3.017 1.916
C -0.726 2.220 -2.126
H -0.281 1.445 -4.098
O -1.614 1.919 0.535
H 1.986 1.675 -3.404
H 2.396 4.286 -2.871
C 0.278 -4.169 2.901
C -1.894 -0.442 1.717
H -2.637 0.344 1.841
H -3.204 -1.923 0.939
C 0.283 -1.653 2.864
H -0.600 0.080 -1.865
O -1.308 -0.310 0.413
H 1.265 -4.050 3.344
H 1.694 3.019 -4.478
S 0.462 -4.508 1.115
H 1.716 0.509 -1.732
C 2.586 2.966 -1.357
H -0.496 3.116 -1.552
S -0.682 -0.131 3.014
H 3.385 2.304 -1.725
H 1.028 -1.596 3.658
C 1.133 0.881 -0.890
H -2.248 -3.881 2.162

Structure: O=C(O[C@H]1C[C@H]2CSC[C@H]2CS1)C1CCCNCCC1

45
C15H25NO2S2
H -1.807 -2.600 -3.217
H -1.878 2.006 -0.618
H 1.386 2.831 2.436
C -1.690 1.249 -1.382
H 0.223 2.205 -1.445
C 2.746 0.803 3.748
C -1.784 -1.364 -1.494
H -1.477 -0.645 2.938
H -3.238 -1.595 -3.075
H -1.639 -1.023 -4.945
H -3.398 -0.014 -1.046
H 2.854 -2.481 2.436
C 0.164 0.995 -3.171
C -0.616 -0.260 2.397
O -3.079 -0.014 1.416
C -1.537 -0.608 -3.941
O -0.888 -0.310 0.989
H -2.240 1.586 -2.262
C 1.870 -0.597 1.927
H 1.237 1.157 -3.289
H 1.711 -0.661 0.848
H 3.886 -1.319 1.586
H -2.178 -2.200 -0.910
C -2.322 -0.070 -0.878
H 0.883 1.913 1.019
H 0.792 -1.154 3.714
C -0.189 1.228 -1.705
C 2.233 0.841 2.311
H 0.327 0.496 -1.083
C 1.103 1.839 2.085
H -2.103 0.329 -3.943
H 3.419 1.632 3.954
H -0.347 1.765 -3.770
C -2.181 -0.126 0.624
H 0.404 -2.120 2.295
C 0.618 -1.105 2.639
H -0.700 -1.398 -1.394
S 3.653 -0.769 3.928
C -2.151 -1.598 -2.952
N -0.124 -0.344 -3.669
H 3.064 1.143 1.666
S -0.429 1.442 2.963
H 0.415 -0.495 -4.508
C 3.088 -1.424 2.320
H 1.921 0.833 4.458

Structure: O=C(O[C@H]1C[C@@H]2CSC[C@@H]2CS1)C1CCCNCCC1

35
C12H18O3S2
C 3.724 -0.882 -2.164
C 2.704 -0.755 0.150
H -2.047 2.590 2.636
O 1.320 1.016 -0.722
C -2.892 0.199 0.343
C -2.160 -1.130 0.035
H -4.907 0.060 1.181
C 3.837 -0.298 -0.765
H -0.455 2.693 0.770
H 2.805 -0.555 -2.653
H -1.251 0.484 1.675
C 2.395 -2.832 -0.935
H 2.283 -3.885 -0.694
H 4.563 -0.572 -2.784
H -3.598 0.069 2.377
H 1.481 -2.470 -1.413
H -2.506 3.931 1.591
H -3.248 0.624 -0.598
H 4.779 -0.611 -0.316
C -0.943 -0.246 -0.286
S 3.764 -2.690 -2.102
S -4.144 2.268 1.504
C -1.520 0.807 0.662
H 2.904 -0.394 1.161
H -1.763 2.648 -0.414
C -1.458 2.310 0.578
H -1.969 -1.703 0.942
C -2.421 2.846 1.643
C -3.920 0.462 1.411
C 1.383 -0.092 -0.250
H -0.929 0.094 -1.321
O 0.316 -0.845 0.035
H 3.812 0.790 -0.813
H -2.551 -1.777 -0.746
O 2.612 -2.157 0.282

Structure: O=C(O[C@H]1C[C@H]2CSCC[C@@H]21)[C@@H]1CCSCO1

35
C12H18O3S2
O 0.959 -1.101 -0.526
H 1.844 0.977 0.811
H -0.023 -1.274 1.884
H -0.850 -3.770 0.305
H -3.076 1.323 1.749
H 0.812 -3.323 0.778
C -0.178 -2.945 0.535
H -0.849 0.788 0.771
C 1.341 2.778 -0.274
H -3.741 -0.164 1.084
C -1.392 -1.219 0.237
C -1.846 -2.129 2.561
S -2.434 -0.483 3.080
H 0.973 2.132 -3.007
H 2.462 2.795 -3.727
H 1.303 3.414 0.608
H -2.680 -2.733 2.199
C -1.727 0.239 0.422
O 2.769 1.305 -2.418
C -2.834 0.295 1.482
C -0.255 -1.870 -0.572
C 2.003 2.424 -2.816
C 2.345 0.648 -1.245
O 0.213 0.082 -2.290
H 0.320 2.485 -0.527
H -2.082 0.707 -0.498
C 2.228 1.568 -0.023
H -1.448 -2.589 3.465
H 3.116 -0.093 -1.042
H -0.450 -2.165 -1.598
C 1.049 -0.128 -1.451
H -2.301 -1.759 -0.053
S 2.020 3.777 -1.620
C -0.820 -1.903 1.483
H 3.230 1.911 0.235

Structure: O=C(O[C@H]1C[C@@H]2CSCC[C@H]21)[C@@H]1CCSCO1

33
C12H16N2O3
H -5.140 0.328 1.109
H -0.162 -1.414 1.506
H 1.207 -2.968 0.044
C 2.700 2.021 -0.438
C 0.720 1.265 1.068
H 0.314 0.409 -0.882
H 1.931 2.208 -1.191
H 4.122 1.042 -1.718
H 3.325 -1.128 -1.469
H 4.218 0.576 -0.017
C -5.819 -0.866 -0.683
C -0.139 -1.199 0.439
O -1.461 -1.353 -0.097
O -3.868 -1.638 -1.154
H 1.994 2.968 1.367
H 0.646 -2.048 -1.383
C 0.625 0.091 0.116
C 2.088 1.956 0.970
N -5.198 -1.640 -1.538
H 0.556 0.928 2.093
H 3.382 2.872 -0.472
N 2.712 -0.370 -1.193
O -2.237 0.025 1.513
H 2.801 1.444 1.621
C -3.738 -0.855 -0.070
H 2.414 -0.919 0.844
C -2.407 -0.672 0.544
C 1.866 -0.794 -0.102
H -0.078 1.976 0.852
C 0.920 -1.989 -0.331
C -4.937 -0.331 0.286
H -6.880 -0.721 -0.793
C 3.522 0.795 -0.842

Structure: O=C(O[C@H]1C[C@H]2NCCCC[C@@H]21)c1ccno1

33
C12H16N2O3
H -4.220 4.929 0.320
H 4.289 -0.675 -0.178
N -3.590 3.448 -0.960
C 0.466 -1.473 -0.962
O -1.779 0.007 0.050
H 3.153 -1.616 0.764
H 0.411 -0.589 -1.614
H 0.505 1.093 0.721
O -2.962 2.229 -0.764
O -1.904 0.637 2.216
C 2.462 0.376 0.201
C 3.231 -0.924 -0.078
C -2.103 0.831 1.044
N 1.562 -2.355 -1.285
C -0.936 -2.088 -0.783
H -3.215 3.265 2.313
C 0.415 -1.050 0.517
H -1.664 -1.959 -1.580
C 2.837 -1.643 -1.370
H 3.602 -2.381 -1.613
H 0.789 -1.905 1.085
C -3.746 3.966 0.233
C 1.123 0.219 0.938
H 2.290 0.875 -0.756
H 1.281 0.211 2.017
H 2.834 -0.895 -2.177
C -1.119 -1.208 0.460
H -0.861 -3.136 -0.500
H 3.095 1.050 0.779
C -3.236 3.122 1.249
H -1.631 -1.605 1.331
H 1.384 -2.814 -2.170
C -2.763 2.058 0.553

Structure: O=C(O[C@H]1C[C@@H]2NCCCC[C@H]21)c1ccno1